**Conformers of C[C@@H](CN)CO[C@H]1C[C@H]1O, computed (gas phase, atoms numbered as in the SMILES, hydrogens last, from a machine-learned potential, ±0.4 kJ/mol)**

conformer: shape | relative energy (kJ/mol)
1: C1-C2-C3-N4 175°; C2-C3-N4-H17 171°; C1-C2-C5-O6 159°; C2-C5-O6-C7 165°; C5-O6-C7-C8 -150°; hydrogen bond O10-H···N4 1.89 Å | 0.0
2: C1-C2-C3-N4 58°; C2-C3-N4-H17 -60°; C1-C2-C5-O6 -57°; C2-C5-O6-C7 -156°; C5-O6-C7-C8 64°; hydrogen bond O10-H···N4 2.00 Å | 12.5
3: C1-C2-C3-N4 61°; C2-C3-N4-H17 62°; C1-C2-C5-O6 173°; C2-C5-O6-C7 169°; C5-O6-C7-C8 -159° | 15.0
4: C1-C2-C3-N4 -62°; C2-C3-N4-H17 -167°; C1-C2-C5-O6 176°; C2-C5-O6-C7 -177°; C5-O6-C7-C8 79°; hydrogen bond O10-H···O6 2.11 Å | 15.4
5: C1-C2-C3-N4 -178°; C2-C3-N4-H17 52°; C1-C2-C5-O6 -65°; C2-C5-O6-C7 173°; C5-O6-C7-C8 -157°; hydrogen bond O10-H···O6 2.20 Å | 15.9